Computed bonds broken and formed (isolated molecules, 298.15 K, bond dissociation enthalpies in kcal/mol, machine-learned potential, ±0.5 kcal/mol):

CC#CCC(CC)=NC + hydrogen fluoride (F) → fluoromethane (CF) + CC#CCC(C)=NC
Broken: C-C in CC#CCC(CC)=NC 79.0, F-H in hydrogen fluoride (F) 136.3
Formed: C-F in fluoromethane (CF) 110.3, C-H in CC#CCC(C)=NC 91.7
ΔH = 215.3 - 202.0 = 13.3 kcal/mol

CC#CCC(CN)=NC + hydrogen sulfide (S) → NCS + CC#CCC=NC
Broken: C-C in CC#CCC(CN)=NC 81.4, S-H in hydrogen sulfide (S) 90.9
Formed: C-S in NCS 69.1, C-H in CC#CCC=NC 98.3
ΔH = 172.3 - 167.4 = 4.9 kcal/mol

CC#CCC=NC + chloromethane (CCl) → CCC=NC + CC#CCl
Broken: C-C in CC#CCC=NC 112.3, C-Cl in chloromethane (CCl) 83.6
Formed: C-C in CCC=NC 78.4, C-Cl in CC#CCl 109.7
ΔH = 195.9 - 188.1 = 7.8 kcal/mol